Relaxed molecules, calculated positions (Å). Atoms in no particular order

atom x y z
H1 1.509 -0.539 0.703
O2 0.655 2.268 -0.579
C3 -0.206 0.205 -1.305
O4 0.220 1.387 3.040
O5 -0.356 -1.880 -0.142
H6 -0.586 0.699 -2.193
H7 -0.443 1.261 3.724
O8 -0.848 -0.517 2.163
H9 -0.959 -2.838 -2.306
H10 -0.787 -1.129 1.407
C11 1.131 0.472 0.850
H12 -0.742 -1.391 -3.219
H13 0.179 2.552 -1.365
C14 -0.454 -1.229 -1.184
C15 0.483 0.938 -0.404
B16 0.106 0.434 2.072
H17 1.953 1.149 1.071
N18 -0.852 -1.841 -2.332

Bonds of each atom but hydrogen, with their lengths:
O2: H13 0.962, C15 1.352
C3: H6 1.085, C14 1.460, C15 1.350
O4: H7 0.961, B16 1.363
O5: C14 1.233
O8: H10 0.975, B16 1.350
C11: H1 1.089, C15 1.486, B16 1.595, H17 1.088
C14: C3 1.460, O5 1.233, N18 1.360
C15: O2 1.352, C3 1.350, C11 1.486
B16: O4 1.363, O8 1.350, C11 1.595
N18: H9 1.003, H12 1.001, C14 1.360

Double bonds: C3=C15, O5=C14

SMILES: NC(=O)/C=C(/O)CB(O)O

Atoms in the order of the SMILES: N18, C14, O5, C3, C15, O2, C11, B16, O4, O8

---

atom x y z
C1 0.877 0.463 1.323
H2 1.481 -0.903 -0.149
O3 -1.565 -2.875 -1.127
C4 0.590 -0.297 0.025
O5 1.901 1.111 1.420
C6 -1.023 -2.023 -0.541
H7 0.081 0.873 3.140
C8 0.458 0.710 -1.086
H9 -0.587 1.568 -2.683
H10 -0.875 -0.198 2.154
C11 -0.574 0.810 -1.916
N12 -0.064 0.375 2.283
H13 -1.432 0.156 -1.854
N14 -0.564 -1.158 0.166
H15 1.299 1.388 -1.153

Bonds of each atom but hydrogen, with their lengths:
C1: C4 1.531, O5 1.216, N12 1.347
O3: C6 1.168
C4: C1 1.531, H2 1.092, C8 1.505, N14 1.447
O5: C1 1.216
C6: O3 1.168, N14 1.208
C8: C4 1.505, C11 1.328, H15 1.082
C11: C8 1.328, H9 1.078, H13 1.081
N12: C1 1.347, H7 1.002, H10 1.001
N14: C4 1.447, C6 1.208

Double bonds: C1=O5, O3=C6, C6=N14, C8=C11

SMILES: C=C[C@H](N=C=O)C(N)=O

Atoms in the order of the SMILES: C11, C8, C4, N14, C6, O3, C1, N12, O5